Tautomers, computed (gas phase, 298.15 K, machine-learned potential, ±2 kJ/mol)

tautomer A,tautomer B,ΔH (A to B) (kJ/mol),ΔG (A to B) (kJ/mol),B at equilibrium (%)
O=CC1CCCC(CO)O1,OC=C1CCCC(CO)O1,29,29,<1
COC(=O)C1CN(N)CCO1,COC(O)=C1CN(N)CCO1,103,103,<1
COOC(=O)Cc1cccs1,COOC(O)=Cc1cccs1,71,70,<1
O=C(Br)CC(F)F,OC(Br)=CC(F)F,77,75,<1
CC(=N)OCC(C)=O,CC(=N)OC=C(C)O,39,39,<1
CC(=N)OCC(C)=O,C=C(O)COC(C)=N,35,39,<1
CS(=O)(=O)c1ccc2nc(C=O)[nH]c2c1,CS(=O)(=O)c1ccc2[nH]c(C=O)nc2c1,0,0,52
CS(=O)(=O)c1ccc2nc(C=O)[nH]c2c1,CS(=O)(=O)c1ccc2c(c1)=NC(=CO)N=2,103,104,<1
CS(=O)(=O)c1ccc2nc(C=O)[nH]c2c1,CS(=O)(=O)c1ccc2c(c1)=NC(C=O)N=2,161,159,<1